**Computed electron affinities of radicals (isolated molecules, 298.15 K, machine-learned potential, ±2 kJ/mol)**

radical: anion, electron affinity (kJ/mol)
COc1ccc(C[CH]C(=O)O)cc1: COc1ccc(C[CH-]C(=O)O)cc1, 181
COc1ccc(CCC([O])=O)cc1: COc1ccc(CCC(=O)[O-])cc1, 338
CP(C)C[CH]C(=O)O: CP(C)C[CH-]C(=O)O, 181
CP(C)CCC([O])=O: CP(C)CCC(=O)[O-], 339
[CH2]S(=O)(=O)C(CC#N)C(=O)O: [CH2-]S(=O)(=O)C(CC#N)C(=O)O, 317
CS(=O)(=O)[C](CC#N)C(=O)O: CS(=O)(=O)[C-](CC#N)C(=O)O, 363
CS(=O)(=O)C([CH]C#N)C(=O)O: CS(=O)(=O)C([CH-]C#N)C(=O)O, 267
CS(=O)(=O)C(CC#N)C([O])=O: CS(=O)(=O)C(CC#N)C(=O)[O-], 450
[CH2]S(=O)(=O)CC(C(=O)O)C1CCC1: [CH2-]S(=O)(=O)CC(C(=O)O)C1CCC1, 275
CS(=O)(=O)[CH]C(C(=O)O)C1CCC1: CS(=O)(=O)[CH-]C(C(=O)O)C1CCC1, 260
CS(=O)(=O)C[C](C(=O)O)C1CCC1: CS(=O)(=O)C[C-](C(=O)O)C1CCC1, 248
CS(=O)(=O)CC(C([O])=O)C1CCC1: CS(=O)(=O)CC(C(=O)[O-])C1CCC1, 398